Cactus cut from silicon carbide, C16H40Si18, heated, 1.5 ps at each temperature, computed

| temperature (K) | bonds left from before heating | pieces | outcome |
| --- | --- | --- | --- |
| 300 | 100% | 1 | holds its shape |
| 700 | 100% | 1 | holds its shape |
| 1100 | 100% | 1 | holds its shape |
| 1600 | 100% | 1 | holds its shape |
| 2200 | 100% | 1 | holds its shape |

Chain link cut from gold, Au66

Root-mean-square spreads of the atoms along three axes (Å): as cut 6.2 × 5.6 × 1.0, relaxed 3.9 × 3.7 × 1.7

Energy released: 45.3 eV, error not measured

Chair cut from gold, Au44

Root-mean-square spreads of the atoms along three axes (Å): as cut 4.4 × 3.6 × 3.1, relaxed 3.2 × 2.4 × 2.0

Energy released: 42.7 eV, error not measured

As cut (Å):
Au -6.09 -4.07 -6.07
Au -6.06 -4.03 -2.05
Au -6.08 2.01 -8.10
Au -6.08 2.00 -4.06
Au -4.05 -6.09 -6.05
Au -4.04 -6.04 -2.05
Au -4.06 -4.06 -8.12
Au -4.02 -4.01 -4.03
Au -4.01 -4.02 -0.01
Au -4.03 -4.07 4.00
Au -4.05 -2.00 2.02
Au -4.08 -2.02 6.09
Au -4.04 0.00 0.03
Au -4.06 -0.01 4.06
Au -4.05 -0.02 8.11
Au -4.03 2.02 -6.05
Au -4.07 2.03 -2.02
Au -4.03 2.01 2.00
Au -4.05 2.00 6.10
Au -4.03 4.03 -8.08
Au -4.02 4.05 -4.03
Au -4.05 4.06 -0.02
Au -2.05 -2.03 -0.02
Au -1.97 2.03 0.01
Au 0.02 -4.06 0.00
Au 0.01 0.02 -0.00
Au 2.06 -6.05 -8.11
Au 2.04 -6.08 -4.07
Au 2.04 -6.06 0.01
Au 2.02 -4.05 -6.08
Au 2.00 -4.06 -2.02
Au 2.02 -2.02 -0.01
Au 2.01 1.99 -8.09
Au 2.02 2.01 -4.05
Au 2.06 2.02 0.00
Au 2.01 4.05 -6.05
Au 2.02 4.08 -2.02
Au 4.05 -6.07 -6.06
Au 4.06 -6.09 -2.00
Au 4.09 -4.09 -8.09
Au 4.02 -4.03 -4.02
Au 4.00 -4.02 -0.01
Au 4.04 2.06 -6.06
Au 4.04 2.01 -2.02

Relaxed (Å):
Au (-5.16, -2.26, -4.52); Au (-4.61, -2.15, -1.87); Au (-4.20, -0.29, -6.13); Au (-4.57, 0.18, -3.40); Au (-1.22, -4.59, -5.05); Au (-1.20, -5.27, -2.40); Au (-2.91, -2.70, -5.97); Au (-3.37, -4.03, -3.49); Au (-3.09, -4.21, -0.78); Au (-2.30, -3.86, 1.79); Au (-4.08, -2.06, 0.80); Au (-3.05, -1.85, 3.32); Au (-4.10, 0.29, -0.74); Au (-3.56, 0.39, 1.90); Au (-2.75, 0.55, 4.44); Au (-2.23, -1.37, -3.61); Au (-3.48, 2.42, -2.33); Au (-3.07, 2.60, 0.35); Au (-1.61, 2.20, 2.68); Au (-2.97, 1.79, -4.96); Au (-1.68, 3.86, -3.87); Au (-1.95, 4.43, -1.26); Au (-1.94, -1.66, -0.85); Au (-0.29, 3.21, 0.56); Au (-0.34, -3.92, -0.04); Au (-1.15, 0.56, 0.50); Au (0.99, -4.89, -6.58); Au (1.07, -5.49, -3.93); Au (1.21, -5.79, -1.24); Au (-0.30, -2.52, -6.63); Au (-0.02, -2.72, -2.71); Au (0.70, -1.38, 0.13); Au (-1.45, -0.20, -6.07); Au (-0.39, 0.13, -2.28); Au (1.37, 1.25, -0.41); Au (-0.22, 1.67, -4.54); Au (0.16, 2.89, -2.13); Au (3.37, -4.82, -5.30); Au (3.48, -5.14, -2.62); Au (2.35, -2.44, -6.33); Au (2.73, -2.72, -3.70); Au (2.21, -3.27, -1.04); Au (0.90, -0.83, -4.65); Au (2.25, -0.67, -2.09)

Cross cut from lithium fluoride, Li15F15

Root-mean-square spreads of the atoms along three axes (Å): as cut 2.7 × 2.7 × 1.7, relaxed 2.2 × 1.7 × 1.5

Energy released: 16.0 eV, ±2%

Elephant cut from silicon, H64Si81, heated, 1.5 ps at each temperature

temperature (K),bonds left from before heating,pieces,outcome
300,100%,1,holds its shape
700,100%,1,holds its shape
1100,100%,1,holds its shape
1600,100%,1,holds its shape
2200,100%,1,holds its shape

Gate cut from silver, Ag26

Root-mean-square spreads of the atoms along three axes (Å): as cut 7.0 × 2.6 × 1.0, relaxed 3.1 × 1.7 × 1.5

Energy released: 17.0 eV, error not measured

As cut (Å):
Ag (-10.13, -2.05, 8.10); Ag (-10.11, 0.01, 6.08); Ag (-8.08, -0.01, 8.12); Ag (-6.07, -2.05, 0.01); Ag (-6.10, -2.02, 4.09); Ag (-6.07, -2.02, 8.12); Ag (-6.11, -0.02, 2.05); Ag (-6.10, 0.02, 6.09); Ag (-4.08, 0.01, 8.12); Ag (-2.02, -2.03, 8.11); Ag (-2.01, 0.01, 6.10); Ag (-0.00, -0.01, 8.11); Ag (2.02, -2.02, 8.08); Ag (2.02, 0.01, 6.08); Ag (4.05, 0.03, 8.11); Ag (6.13, -2.02, 8.12); Ag (6.08, 0.04, 2.05); Ag (6.09, 0.01, 6.06); Ag (8.11, -2.07, 2.01); Ag (8.13, -2.06, 6.14); Ag (8.10, 0.02, 0.00); Ag (8.06, 0.01, 4.05); Ag (8.12, 0.02, 8.09); Ag (10.12, -2.03, 8.13); Ag (10.15, 0.01, 6.08); Ag (12.21, 0.02, 8.10)

Relaxed (Å):
Ag (-4.02, -2.60, 6.42); Ag (-3.03, -1.10, 4.32); Ag (-3.44, 0.17, 6.76); Ag (-2.10, -2.52, 2.20); Ag (-2.04, -3.65, 4.75); Ag (-1.47, -1.70, 6.69); Ag (-0.26, -1.63, 3.96); Ag (-1.25, 0.80, 5.21); Ag (-0.77, 0.61, 8.00); Ag (0.41, -3.50, 6.09); Ag (1.10, -0.57, 6.11); Ag (0.78, -1.85, 8.48); Ag (2.83, -3.40, 7.21); Ag (0.61, 2.40, 6.33); Ag (1.96, 0.89, 8.30); Ag (3.50, -1.35, 8.91); Ag (1.10, 0.98, 3.78); Ag (3.10, 1.55, 5.73); Ag (2.37, -2.61, 4.42); Ag (3.95, -1.16, 6.21); Ag (1.66, -1.21, 2.11); Ag (3.65, -0.20, 3.67); Ag (4.68, 1.02, 7.94); Ag (6.09, -1.35, 7.85); Ag (5.70, 0.73, 5.33); Ag (7.37, 1.05, 7.43)